**Enthalpies of homolysis (computed, gas phase, 298.15 K, from a machine-learned potential, ±0.02 eV)**

NC(=O)c1cc(O)cc(Br)n1:

bond: radicals formed; enthalpy of homolysis (eV)
- C-H: NC(=O)c1[c]c(O)cc(Br)n1 + [H] (hydrogen atom); 5.076
- N-H: [NH]C(=O)c1cc(O)cc(Br)n1 + [H] (hydrogen atom); 5.073
- C-H: NC(=O)c1cc(O)[c]c(Br)n1 + [H] (hydrogen atom); 5.038
- C-O: NC(=O)c1c[c]cc(Br)n1 + [OH] (hydroxyl radical); 4.927
- C-N: [NH2] (amino radical) + O=[C]c1cc(O)cc(Br)n1; 4.610
- C-C: N[C]=O + Oc1c[c]nc(Br)c1; 4.397
- O-H: NC(=O)c1cc([O])cc(Br)n1 + [H] (hydrogen atom); 4.231
- C-Br: NC(=O)c1cc(O)c[c]n1 + [Br] (bromine atom); 3.392

CC(C)(C)c1cc2cccc(C3CC3)c2[nH]1:

- C-H: CC(C)(C)c1[c]c2cccc(C3CC3)c2[nH]1 + [H] (hydrogen atom); 5.168
- C-C: CC(C)(C)c1cc2ccc[c]c2[nH]1 + [CH]1CC1; 4.940
- C-H: CC(C)(C)c1cc2cc[c]c(C3CC3)c2[nH]1 + [H] (hydrogen atom); 4.908
- C-H: CC(C)(C)c1cc2[c]ccc(C3CC3)c2[nH]1 + [H] (hydrogen atom); 4.902
- C-H: CC(C)(C)c1cc2c[c]cc(C3CC3)c2[nH]1 + [H] (hydrogen atom); 4.890
- C-H: CC(C)(C)c1cc2cccc(C3[CH]C3)c2[nH]1 + [H] (hydrogen atom); 4.718
- C-C: C[C](C)C (tert-butyl radical) + [c]1cc2cccc(C3CC3)c2[nH]1; 4.671
- C-H: [CH2]C(C)(C)c1cc2cccc(C3CC3)c2[nH]1 + [H] (hydrogen atom); 4.423
- C-H: CC(C)(C)c1cc2cccc([C]3CC3)c2[nH]1 + [H] (hydrogen atom); 4.169
- N-H: CC(C)(C)C1=Cc2cccc(C3CC3)c2[N]1 + [H] (hydrogen atom); 3.900
- C-C: [CH3] (methyl radical) + C[C](C)c1cc2cccc(C3CC3)c2[nH]1; 3.200

Nc1ccc(N2CCCO2)cc1:

- C-H: Nc1c[c]c(N2CCCO2)cc1 + [H] (hydrogen atom); 4.928
- C-H: Nc1[c]cc(N2CCCO2)cc1 + [H] (hydrogen atom); 4.896
- C-N: [NH2] (amino radical) + [c]1ccc(N2CCCO2)cc1; 4.486
- C-H: Nc1ccc(N2C[CH]CO2)cc1 + [H] (hydrogen atom); 4.311
- C-H: Nc1ccc(N2CC[CH]O2)cc1 + [H] (hydrogen atom); 4.093
- C-H: Nc1ccc(N2[CH]CCO2)cc1 + [H] (hydrogen atom); 4.055
- N-H: [NH]c1ccc(N2CCCO2)cc1 + [H] (hydrogen atom); 3.789
- C-N: Nc1cc[c]cc1 + C1C[N]OC1; 3.434

BCc1ccc(F)cc1:

- C-F: BCc1cc[c]cc1 + [F] (fluorine atom); 5.491
- C-H: BCc1c[c]c(F)cc1 + [H] (hydrogen atom); 4.996
- C-H: BCc1[c]cc(F)cc1 + [H] (hydrogen atom); 4.911
- B-H: [BH]Cc1ccc(F)cc1 + [H] (hydrogen atom); 4.547
- C-C: B[CH2] + Fc1cc[c]cc1; 4.138
- C-B: [BH2] + [CH2]c1ccc(F)cc1; 3.986
- C-H: B[CH]c1ccc(F)cc1 + [H] (hydrogen atom); 3.482

O=C(OCS)c1cccc(Cl)c1:

- C-H: O=C(OCS)c1[c]c(Cl)ccc1 + [H] (hydrogen atom); 5.012
- C-H: O=C(OCS)c1cc[c]c(Cl)c1 + [H] (hydrogen atom); 4.971
- C-H: O=C(OCS)c1[c]ccc(Cl)c1 + [H] (hydrogen atom); 4.969
- C-H: O=C(OCS)c1c[c]cc(Cl)c1 + [H] (hydrogen atom); 4.914
- C-C: O=[C]OCS + Clc1c[c]ccc1; 4.684
- C-O: O=[C]c1cccc(Cl)c1 + [O]CS; 4.340
- C-H: O=C(O[CH]S)c1cccc(Cl)c1 + [H] (hydrogen atom); 4.193
- C-Cl: O=C(OCS)c1c[c]ccc1 + [Cl] (chlorine atom); 4.190
- S-H: O=C(OC[S])c1cccc(Cl)c1 + [H] (hydrogen atom); 3.811
- C-O: [O]C(=O)c1cccc(Cl)c1 + [CH2]S; 3.633
- C-S: [CH2]OC(=O)c1cccc(Cl)c1 + [SH] (sulfanyl radical); 3.226

FC(F)(F)N1CCC(S)CC1:

- C-F: [F] (fluorine atom) + F[C](F)N1CCC(S)CC1; 5.427
- C-H: FC(F)(F)N1C[CH]C(S)CC1 + [H] (hydrogen atom); 4.390
- C-N: F[C](F)F + SC1CC[N]CC1; 4.227
- C-H: FC(F)(F)N1[CH]CC(S)CC1 + [H] (hydrogen atom); 4.129
- C-H: FC(F)(F)N1CC[C](S)CC1 + [H] (hydrogen atom); 4.057
- S-H: FC(F)(F)N1CCC([S])CC1 + [H] (hydrogen atom); 3.815
- C-S: FC(F)(F)N1CC[CH]CC1 + [SH] (sulfanyl radical); 3.245